Reaction enthalpies from bond strengths (calculated, gas phase, 298.15 K, bond dissociation enthalpies in kJ/mol, ±2 kJ/mol)

CC(=O)NCOC(=O)C(O)F + ammonia (N) -> NC(O)F + CC(=O)NCOC=O; broken C-C in CC(=O)NCOC(=O)C(O)F 379, N-H in ammonia (N) 449; formed C-N in NC(O)F 402, C-H in CC(=O)NCOC=O 416; ΔH 828 - 818 = 10 kJ/mol

CSC(NC(C)=O)c1ccccc1 + chlorine (ClCl) -> hydrogen chloride (Cl) + CC(=O)NC(SCCl)c1ccccc1; broken H-C in CSC(NC(C)=O)c1ccccc1 395, Cl-Cl in chlorine (ClCl) 242; formed H-Cl in hydrogen chloride (Cl) 431, C-Cl in CC(=O)NC(SCCl)c1ccccc1 322; ΔH 637 - 753 = -116 kJ/mol